## Computed geometry and vibrations (isolated molecules, Å, at the energy minimum)

### COc1ccc(CC(=O)S(C)(=O)=O)cc1, C10H12O4S

27
COc1ccc(CC(=O)S(C)(=O)=O)cc1 C10H12O4S
C 0.894 -0.148 -1.890
H 0.055 -1.554 2.473
H 1.933 -0.437 -1.742
C -0.343 -1.426 1.479
O -0.157 2.006 -2.250
C -1.658 -1.769 1.178
H -1.767 -1.531 3.843
C 1.753 3.893 -1.146
H 0.573 -0.482 -2.876
H 1.461 4.226 -2.136
C -1.317 -1.074 -1.102
H -1.702 -0.935 -2.103
S 2.268 2.211 -1.232
H 2.626 4.438 -0.792
H -3.166 -1.863 -0.332
C 0.782 1.357 -1.882
H -1.249 -3.183 3.424
H -2.920 -2.879 3.948
C 0.478 -0.908 0.478
C -2.143 -1.590 -0.119
H 0.931 3.976 -0.442
O 3.280 2.073 -2.240
O 2.508 1.717 0.094
O -2.541 -2.284 2.071
C -2.079 -2.475 3.394
C 0.007 -0.733 -0.816
H 1.494 -0.626 0.720

Harmonic vibrations (cm^-1): 20, 32, 42, 63, 101, 152, 159, 168, 189, 225, 255, 276, 328, 346, 354, 379, 424, 425, 478, 515, 528, 533, 607, 646, 696, 726, 781, 797, 828, 841, 861, 937, 958, 971, 976, 977, 1032, 1052, 1082, 1130, 1173, 1183, 1201, 1212, 1217, 1232, 1291, 1321, 1339, 1351, 1354, 1365, 1452, 1457, 1459, 1476, 1480, 1507, 1517, 1555, 1631, 1663, 1793, 3023, 3067, 3069, 3092, 3127, 3160, 3175, 3183, 3190, 3191, 3209, 3222
Zero-point energy: 549.2 kJ/mol
Entropy at 298.15 K (vibrations below 60 cm^-1 counted as 60): 517.8 J/(mol K)
Rotational constants (GHz): 1.306, 0.250, 0.233

### COc1ccc(CC(=O)c2ccc(F)cc2)cc1, C15H13FO2

31
COc1ccc(CC(=O)c2ccc(F)cc2)cc1 C15H13FO2
C -2.440 -1.996 1.383
C -2.718 -1.831 2.727
H -1.472 2.526 -1.424
C 2.295 0.776 -0.730
H 4.980 0.626 -1.368
O -1.685 2.705 1.017
C -1.434 1.514 -1.022
H 4.620 -0.606 -0.133
C 0.110 -0.121 -2.190
C -1.745 1.627 0.457
F -3.024 -2.911 3.459
C 4.766 -0.431 -1.200
H 0.916 2.123 0.200
C 2.458 -0.237 -1.670
C -2.086 0.392 1.223
C -2.122 -0.872 0.632
C -2.372 0.519 2.585
H -2.914 -0.517 4.402
C 1.033 1.333 -0.532
C -2.691 -0.593 3.348
H -2.198 0.920 -1.525
H -2.337 1.503 3.028
H -2.470 -2.983 0.946
O 3.639 -0.851 -1.945
H -1.886 -0.993 -0.415
H -0.735 -0.477 -2.765
C 1.357 -0.683 -2.404
H 5.598 -1.030 -1.555
H 1.502 -1.468 -3.131
H 3.129 1.140 -0.151
C -0.074 0.896 -1.251

Harmonic vibrations (cm^-1): 17, 28, 48, 68, 96, 106, 139, 191, 232, 256, 296, 314, 321, 371, 401, 420, 423, 434, 472, 503, 515, 534, 578, 637, 646, 664, 698, 730, 736, 794, 830, 830, 836, 846, 850, 877, 948, 960, 969, 978, 998, 1031, 1032, 1060, 1082, 1114, 1127, 1172, 1176, 1183, 1200, 1213, 1223, 1270, 1286, 1300, 1310, 1322, 1333, 1337, 1355, 1440, 1456, 1480, 1483, 1507, 1518, 1549, 1555, 1628, 1639, 1652, 1664, 1734, 3022, 3057, 3090, 3111, 3160, 3167, 3177, 3206, 3207, 3208, 3220, 3220, 3222
Zero-point energy: 640.5 kJ/mol
Entropy at 298.15 K (vibrations below 60 cm^-1 counted as 60): 526.1 J/(mol K)
Rotational constants (GHz): 0.669, 0.215, 0.188

### COc1ccc(CC=O)cc1, C9H10O2

21
COc1ccc(CC=O)cc1 C9H10O2
C 0.618 -0.467 -1.059
C -1.491 0.526 3.384
H 2.193 -0.318 0.381
H 2.527 -0.944 -1.897
H -1.185 -0.541 -2.228
C 1.518 -0.708 -2.243
C -1.613 -0.134 -0.177
H -2.683 -0.080 -0.311
C -0.768 -0.393 -1.239
H 0.718 0.148 2.279
H 1.941 1.442 -2.556
C 1.125 -0.264 0.216
H -2.355 0.714 4.012
H -0.958 -0.353 3.751
C 0.287 0.001 1.301
O 1.282 0.591 -4.254
C 1.594 0.538 -3.090
C -1.087 0.065 1.102
H -0.826 1.391 3.412
H 1.160 -1.526 -2.867
O -1.996 0.311 2.081

Harmonic vibrations (cm^-1): 25, 48, 83, 124, 212, 224, 270, 334, 374, 420, 431, 486, 532, 558, 646, 724, 739, 821, 824, 845, 867, 945, 980, 1011, 1032, 1074, 1083, 1130, 1183, 1197, 1199, 1214, 1228, 1287, 1304, 1338, 1354, 1416, 1455, 1469, 1480, 1507, 1518, 1555, 1630, 1665, 1779, 2922, 3023, 3046, 3091, 3117, 3160, 3174, 3178, 3208, 3221
Zero-point energy: 447.2 kJ/mol
Entropy at 298.15 K (vibrations below 60 cm^-1 counted as 60): 422.9 J/(mol K)
Rotational constants (GHz): 3.517, 0.508, 0.471

### CP(C)C(=O)CC=O, C5H9O2P

17
CP(C)C(=O)CC=O C5H9O2P
C 0.006 -1.177 -2.749
C 0.482 -1.067 -1.317
H 1.575 -1.097 -1.333
H -1.126 2.161 2.289
H 0.152 -0.273 -3.361
H 0.414 2.216 1.394
O 0.401 1.304 -1.317
H 0.141 -1.712 1.626
H 1.143 -0.274 1.932
C -0.652 2.004 1.321
O -0.500 -2.174 -3.199
C 0.125 -0.662 1.909
P -0.971 0.290 0.776
H -1.096 2.689 0.602
H -0.297 -0.597 2.911
C 0.093 0.283 -0.736
H 0.107 -1.914 -0.747

Harmonic vibrations (cm^-1): 30, 50, 94, 140, 153, 173, 204, 236, 252, 315, 421, 491, 575, 683, 710, 742, 826, 834, 885, 915, 971, 987, 1045, 1092, 1194, 1298, 1321, 1335, 1405, 1445, 1463, 1464, 1478, 1480, 1703, 1780, 2978, 3037, 3043, 3046, 3125, 3132, 3133, 3138, 3146
Zero-point energy: 346.7 kJ/mol
Entropy at 298.15 K (vibrations below 60 cm^-1 counted as 60): 423.9 J/(mol K)
Rotational constants (GHz): 3.181, 0.938, 0.816

### CP(C)C(=O)CCC(=O)O, C6H11O3P

21
CP(C)C(=O)CCC(=O)O C6H11O3P
O -0.999 -1.550 0.056
H -0.751 -1.248 -2.447
H -1.294 -0.093 2.472
H 0.471 -0.265 -3.233
H -2.291 1.818 -2.826
C 1.269 1.038 1.651
C 0.093 -1.024 0.125
P 0.944 -0.772 1.752
C -0.917 0.816 -2.063
H 1.492 0.209 -0.948
O -0.837 1.544 -1.106
H 1.484 1.387 2.661
H -0.966 -1.797 2.813
H 2.150 1.232 1.042
O -1.791 1.027 -3.063
C -0.076 -0.406 -2.301
H -0.245 -0.549 3.838
C -0.540 -0.797 2.820
H 1.523 -1.498 -1.357
C 0.860 -0.658 -1.136
H 0.421 1.588 1.247

Harmonic vibrations (cm^-1): 33, 39, 58, 89, 155, 158, 178, 211, 243, 249, 294, 303, 428, 496, 506, 524, 622, 646, 688, 734, 739, 817, 836, 886, 908, 957, 971, 991, 1010, 1087, 1164, 1212, 1252, 1319, 1322, 1334, 1383, 1429, 1456, 1462, 1464, 1466, 1476, 1483, 1716, 1810, 3040, 3043, 3053, 3075, 3110, 3125, 3128, 3132, 3139, 3146, 3772
Zero-point energy: 438.8 kJ/mol
Entropy at 298.15 K (vibrations below 60 cm^-1 counted as 60): 461.9 J/(mol K)
Rotational constants (GHz): 2.094, 0.639, 0.613

### CP(C)C(=O)CS(C)(=O)=O, C5H11O3PS

21
CP(C)C(=O)CS(C)(=O)=O C5H11O3PS
H -2.446 -0.232 -0.266
H 1.728 -2.970 0.163
O 0.186 1.877 0.638
C -1.748 1.076 2.182
H -1.562 1.926 2.835
H 2.414 -1.363 0.458
H -2.809 0.848 2.144
C -0.412 -0.932 -0.107
C 2.114 -2.072 -0.312
H 0.812 0.849 -2.406
H -1.358 0.516 -1.459
H 1.815 0.841 -0.945
O -2.131 2.588 0.099
H -1.165 0.211 2.482
H 2.394 0.089 -2.454
O -0.498 -1.541 0.942
H 2.977 -2.341 -0.919
S -1.220 1.595 0.583
C -1.438 0.144 -0.438
P 0.823 -1.375 -1.399
C 1.525 0.269 -1.822

Harmonic vibrations (cm^-1): 32, 57, 80, 139, 152, 180, 185, 201, 206, 239, 260, 273, 337, 371, 441, 458, 499, 559, 678, 697, 743, 745, 790, 836, 887, 914, 929, 972, 983, 987, 1042, 1165, 1184, 1258, 1322, 1338, 1356, 1376, 1439, 1456, 1464, 1466, 1467, 1476, 1478, 1698, 3044, 3046, 3063, 3074, 3129, 3135, 3141, 3149, 3151, 3170, 3184
Zero-point energy: 425.3 kJ/mol
Entropy at 298.15 K (vibrations below 60 cm^-1 counted as 60): 468.4 J/(mol K)
Rotational constants (GHz): 1.871, 0.630, 0.561